# Calculated deprotonation enthalpies (gas phase, 298.15 K, from a machine-learned potential, ±1.8 kJ/mol)

## CCCC(N)=S

ion formed	atom	deprotonation enthalpy (kJ/mol)
CCCC([NH-])=S	N	1442

## CN(C)CC(N)=S

ion formed	atom	deprotonation enthalpy (kJ/mol)
CN(C)CC([NH-])=S	N	1456

## N#CCC(N)=S

ion formed	atom	deprotonation enthalpy (kJ/mol)
N#C[CH-]C(N)=S	C	1385
N#CCC([NH-])=S	N	1402

## N#Cc1ccc(CC(N)=S)cc1

ion formed	atom	deprotonation enthalpy (kJ/mol)
N#Cc1ccc(CC([NH-])=S)cc1	N	1398

## NC(=S)CC1CC1

ion formed	atom	deprotonation enthalpy (kJ/mol)
[NH-]C(=S)CC1CC1	N	1446

## NC(=S)CC1CCC1

ion formed	atom	deprotonation enthalpy (kJ/mol)
[NH-]C(=S)CC1CCC1	N	1438

## NC(=S)CO

ion formed	atom	deprotonation enthalpy (kJ/mol)
[NH-]C(=S)CO	N	1407

## NC(=S)COC(F)(F)F

ion formed	atom	deprotonation enthalpy (kJ/mol)
[NH-]C(=S)COC(F)(F)F	N	1411